Isomers, computed (gas phase, 298.15 K):

C9H7NO (±2 kJ/mol):

{"isomer": "Oc1cnc2ccccc2c1", "relative_enthalpy_kj_per_mol": 0.0}
{"isomer": "CC(=O)c1ccccc1C#N", "relative_enthalpy_kj_per_mol": 35.6}
{"isomer": "2-(4-pyridyl)furan (c1coc(-c2ccncc2)c1)", "relative_enthalpy_kj_per_mol": 78.8}
{"isomer": "C#Cc1cccnc1C(C)=O", "relative_enthalpy_kj_per_mol": 194.2}
{"isomer": "N#CCC=C=Cc1ccco1", "relative_enthalpy_kj_per_mol": 255.8}
{"isomer": "C#Cc1ccccc1/C=N/O", "relative_enthalpy_kj_per_mol": 318.2}
{"isomer": "C#CC(=O)/C(=C/C=C)CC#N", "relative_enthalpy_kj_per_mol": 321.0}
{"isomer": "C#CC/C(=C\\C=C)C(=O)C#N", "relative_enthalpy_kj_per_mol": 336.9}

C12H14FNS (±3 kJ/mol):

{"isomer": "C=C[C@@H](S/C=C\\CF)c1ccc(N)cc1", "relative_enthalpy_kj_per_mol": 0.0}
{"isomer": "C=C[C@@H](N/C=C/c1ccc(F)cc1)SC", "relative_enthalpy_kj_per_mol": 6.2}

C9H16Si (±0.8 kJ/mol):

{"isomer": "CC(C)/C=C/C=C/C=C/[SiH3]", "relative_enthalpy_kj_per_mol": 0.0}
{"isomer": "CC(C)/C=C/C=C/C=C\\[SiH3]", "relative_enthalpy_kj_per_mol": 6.3}
{"isomer": "CC(C)/C=C/C=C\\C=C\\[SiH3]", "relative_enthalpy_kj_per_mol": 6.4}
{"isomer": "CC(C)/C=C/C=C\\C=C/[SiH3]", "relative_enthalpy_kj_per_mol": 13.6}

C11H16ClN2OP (±3 kJ/mol):

{"isomer": "CP(C)[C@@H](N)C(=O)NCc1ccc(Cl)cc1", "relative_enthalpy_kj_per_mol": 0.0}
{"isomer": "CP(C)CNC(=O)[C@@H](N)c1ccc(Cl)cc1", "relative_enthalpy_kj_per_mol": 3.2}
{"isomer": "C[P@@](CCl)N1CC[C@@H](/N=C/c2ccoc2)C1", "relative_enthalpy_kj_per_mol": 179.0}

C13H17F3N2O4S (±1.4 kJ/mol):

{"isomer": "CN[C@@H]1CCS[C@@H](CCc2ccc([N+](=O)[O-])o2)[C@@H]1OC(F)(F)F", "relative_enthalpy_kj_per_mol": 0.0}
{"isomer": "CN[C@@H]1CCS[C@@H](CCc2ccc([N+](=O)[O-])o2)[C@H]1OC(F)(F)F", "relative_enthalpy_kj_per_mol": 6.5}
{"isomer": "CN[C@@H]1CCS[C@H](CCc2ccc([N+](=O)[O-])o2)[C@H]1OC(F)(F)F", "relative_enthalpy_kj_per_mol": 8.3}
{"isomer": "CN[C@@H]1CCS[C@H](CCc2ccc([N+](=O)[O-])o2)[C@@H]1OC(F)(F)F", "relative_enthalpy_kj_per_mol": 12.4}

C15H22ClNO4 (±1.3 kJ/mol):

{"isomer": "C=C[C@@H]1O[C@@H]2CC[C@@H](C(=O)OC)[C@]2(OC2(N)CC2)C[C@H]1Cl", "relative_enthalpy_kj_per_mol": 0.0}
{"isomer": "C=C[C@@H]1O[C@H]2CC[C@@H](C(=O)OC)[C@@]2(OC2(N)CC2)C[C@H]1Cl", "relative_enthalpy_kj_per_mol": 3.7}
{"isomer": "C=C[C@@H]1O[C@@H]2CC[C@@H](C(=O)OC)[C@@]2(OC2(N)CC2)C[C@H]1Cl", "relative_enthalpy_kj_per_mol": 15.7}
{"isomer": "C=C[C@@H]1O[C@H]2CC[C@@H](C(=O)OC)[C@@]2(OC2(N)CC2)C[C@@H]1Cl", "relative_enthalpy_kj_per_mol": 19.0}

C8H19N5O2 (±1 kJ/mol):

{"isomer": "CN(C)[C@@H]1N[C@@H](CO)[C@H](NN)[C@H]1C(N)=O", "relative_enthalpy_kj_per_mol": 0.0}
{"isomer": "CN(C)[C@@H]1N[C@H](CO)[C@@H](NN)[C@@H]1C(N)=O", "relative_enthalpy_kj_per_mol": 20.0}
{"isomer": "CN(C)[C@@H]1N[C@@H](CO)[C@@H](NN)[C@@H]1C(N)=O", "relative_enthalpy_kj_per_mol": 22.0}
{"isomer": "CN(C)[C@@H]1N[C@@H](CO)[C@@H](NN)[C@H]1C(N)=O", "relative_enthalpy_kj_per_mol": 22.9}

C3H4FNO (±1.2 kJ/mol):

{"isomer": "O=C1C[C@@H](F)N1", "relative_enthalpy_kj_per_mol": 0.0}
{"isomer": "FC1=NOCC1", "relative_enthalpy_kj_per_mol": 174.5}